Reaction enthalpies from bond strengths (calculated, gas phase, 298.15 K, bond dissociation enthalpies in kJ/mol, ±1.9 kJ/mol)

C=CC=NC=C + chlorine, ClCl → hydrogen chloride, Cl + C=CN=CC=CCl
Broken: H-C in C=CC=NC=C 468.0, Cl-Cl in chlorine, ClCl 242.0
Formed: H-Cl in hydrogen chloride, Cl 431.1, C-Cl in C=CN=CC=CCl 398.8
ΔH = 710.0 - 829.9 = -119.9 kJ/mol